# Isomers (calculated, isolated molecules, 298.15 K)

## C11H15NO3 (±0.7 kcal/mol)

isomer,ΔH relative to the lowest isomer listed (kcal/mol)
Nc1ccc([C@H](CCCO)C(=O)O)cc1,0.0
COc1ccc([C@H](CN)CC(=O)O)cc1,10.4
COC(=O)c1cccc(OCN(C)C)c1,25.3
NC[C@H](O)CC(=O)COc1ccccc1,27.6
C#C[C@H](CC1CC1)C(=O)NCC(=O)OC,59.7
CC(C)(C)Cc1cccc(O[N+](=O)[O-])c1,96.6

## C12H22N2 (±0.2 kcal/mol)

isomer,ΔH relative to the lowest isomer listed (kcal/mol)
C1CC[C@H]2C[C@H]3CNN[C@H]3C[C@H]2CC1,0.0
C1CC[C@H]2C[C@H]3CNN[C@@H]3C[C@@H]2CC1,1.0
C1CC[C@H]2C[C@H]3CNN[C@@H]3C[C@H]2CC1,1.7
C1CC[C@H]2C[C@H]3NNC[C@@H]3C[C@H]2CC1,5.7

## C9H16N2O (±0.2 kcal/mol)

isomer,ΔH relative to the lowest isomer listed (kcal/mol)
C[C@H]1C[C@@H]2NC[C@H]3NCO[C@]32C1,0.0
C[C@H]1C[C@H]2NC[C@@H]3NCO[C@]23C1,1.1
C[C@H]1C[C@H]2NC[C@H]3NCO[C@]32C1,12.7
C[C@H]1C[C@H]2NC[C@H]3NCO[C@@]32C1,22.6

## C11H21NO2S (±0.2 kcal/mol)

isomer,ΔH relative to the lowest isomer listed (kcal/mol)
CS(=O)(=O)[C@]12CCCCC[C@H]1CCNC2,0.0
CS(=O)(=O)[C@]12CCCCC[C@@H]1CCNC2,2.1

## C8H10 (±0.18 kcal/mol)

isomer,ΔH relative to the lowest isomer listed (kcal/mol)
C#CCC(=C)/C=C/C,0.0
C#CCC(=C)/C=C\C,3.7

## C7H10N2O (±0.2 kcal/mol)

isomer,ΔH relative to the lowest isomer listed (kcal/mol)
C=CC/C(=N\CC#N)OC,0.0
C=CC/C(=N/CC#N)OC,3.2